Conformers, computed (gas phase, atoms numbered as in the SMILES, hydrogens last, ±0.4 kJ/mol)

CN(/C=C\c1ccc(F)cc1)CS(C)(=O)=O:

conformer	shape	energy above the lowest (kJ/mol)
1	C1-N2-C3-C4 -24°; C3-C4-C5-C6 -39°; C1-N2-C12-S13 85°; N2-C12-S13-C14 71°	0.00
2	C1-N2-C3-C4 -172°; C3-C4-C5-C6 -148°; C1-N2-C12-S13 -76°; N2-C12-S13-C14 -84°	3.05

CN(/C=C/c1ccc(F)cc1)C[N+](=O)[O-]:

conformer	shape	energy above the lowest (kJ/mol)
1	C1-N2-C3-C4 4°; C3-C4-C5-C6 155°; C1-N2-C12-N13 74°; N2-C12-N13-O14 -2°	0.00
2	C1-N2-C3-C4 -7°; C3-C4-C5-C6 -21°; C1-N2-C12-N13 -74°; N2-C12-N13-O14 179°	0.85
3	C1-N2-C3-C4 153°; C3-C4-C5-C6 -22°; C1-N2-C12-N13 -81°; N2-C12-N13-O14 22°	1.81
4	C1-N2-C3-C4 -5°; C3-C4-C5-C6 -161°; C1-N2-C12-N13 -72°; N2-C12-N13-O14 -91°	4.52
5	C1-N2-C3-C4 -8°; C3-C4-C5-C6 -26°; C1-N2-C12-N13 -73°; N2-C12-N13-O14 -90°	4.91

CN(/C=C/c1ccc(F)cc1)Cc1ccncc1:

conformer	shape	energy above the lowest (kJ/mol)
1	C1-N2-C3-C4 -5°; C3-C4-C5-C6 -158°; C1-N2-C12-C13 -60°; N2-C12-C13-C14 -48°	0.00
2	C1-N2-C3-C4 -6°; C3-C4-C5-C6 -164°; C1-N2-C12-C13 -60°; N2-C12-C13-C14 -49°	0.23
3	C1-N2-C3-C4 8°; C3-C4-C5-C6 160°; C1-N2-C12-C13 -68°; N2-C12-C13-C14 -37°	0.44
4	C1-N2-C3-C4 -7°; C3-C4-C5-C6 -1°; C1-N2-C12-C13 -62°; N2-C12-C13-C14 -42°	0.94
5	C1-N2-C3-C4 -6°; C3-C4-C5-C6 -15°; C1-N2-C12-C13 -65°; N2-C12-C13-C14 151°	1.32

CN(/C=C/c1ccc(N)cc1)CB(O)O:

conformer	shape	energy above the lowest (kJ/mol)
1	C1-N2-C3-C4 9°; C3-C4-C5-C6 165°; C7-C8-N9-H23 156°; C1-N2-C12-B13 -76°; N2-C12-B13-O14 -20°	0.00
2	C1-N2-C3-C4 154°; C3-C4-C5-C6 -23°; C7-C8-N9-H23 -155°; C1-N2-C12-B13 -73°; N2-C12-B13-O14 154°	1.07
3	C1-N2-C3-C4 153°; C3-C4-C5-C6 -21°; C7-C8-N9-H23 28°; C1-N2-C12-B13 -72°; N2-C12-B13-O14 155°	12.26
4	C1-N2-C3-C4 -9°; C3-C4-C5-C6 -165°; C7-C8-N9-H23 154°; C1-N2-C12-B13 77°; N2-C12-B13-O14 -75°	31.30

CN(/C=C\c1ccc(N)cc1)CC(N)=O:

conformer	shape	energy above the lowest (kJ/mol)
1	C1-N2-C3-C4 -180°; C3-C4-C5-C6 -156°; C7-C8-N9-H23 26°; C1-N2-C12-C13 79°; N2-C12-C13-N14 17°	0.00
2	C1-N2-C3-C4 171°; C3-C4-C5-C6 -138°; C7-C8-N9-H23 -157°; C1-N2-C12-C13 -86°; N2-C12-C13-N14 -139°	2.94
3	C1-N2-C3-C4 -178°; C3-C4-C5-C6 145°; C7-C8-N9-H23 27°; C1-N2-C12-C13 83°; N2-C12-C13-N14 125°	2.99
4	C1-N2-C3-C4 8°; C3-C4-C5-C6 -71°; C7-C8-N9-H23 156°; C1-N2-C12-C13 -76°; N2-C12-C13-N14 -24°	7.24

CN(/C=C/c1ccc(N)cc1)C[C@H]1CO1:

conformer	shape	energy above the lowest (kJ/mol)
1	C1-N2-C3-C4 6°; C3-C4-C5-C6 -22°; C7-C8-N9-H23 -27°; C1-N2-C12-C13 64°; N2-C12-C13-C14 -151°	0.00
2	C1-N2-C3-C4 -6°; C3-C4-C5-C6 19°; C7-C8-N9-H23 -29°; C1-N2-C12-C13 -68°; N2-C12-C13-C14 97°	2.99
3	C1-N2-C3-C4 161°; C3-C4-C5-C6 -22°; C7-C8-N9-H23 156°; C1-N2-C12-C13 -80°; N2-C12-C13-C14 -15°	4.09
4	C1-N2-C3-C4 149°; C3-C4-C5-C6 157°; C7-C8-N9-H23 -27°; C1-N2-C12-C13 -73°; N2-C12-C13-C14 -167°	9.73